Electron affinities of radicals, calculated (isolated molecules, 298.15 K, machine-learned potential, ±2 kJ/mol)

radical: anion; electron affinity (kJ/mol)
CSC1CCC[C](S(C)(=O)=O)O1: CSC1CCC[C-](S(C)(=O)=O)O1; 175
[CH2]S(=O)(=O)C1CCCC(SC)O1: [CH2-]S(=O)(=O)C1CCCC(SC)O1; 237